## Calculated bond dissociation enthalpies (isolated molecules, 298.15 K, from a machine-learned potential, ±0.5 kcal/mol)

### CNS(=O)(=O)CS(C)(=O)=O

bond	radicals formed	bond dissociation enthalpy (kcal/mol)
C-N	[CH3] + CS(=O)(=O)CS([NH])(=O)=O	92.2
N-S	C[NH] + CS(=O)(=O)C[S](=O)=O	80.0
C-S	CN[S](=O)=O + [CH2]S(C)(=O)=O	75.5
C-S	[CH2]S(=O)(=O)NC + C[S](=O)=O	73.0
C-S	CNS(=O)(=O)C[S](=O)=O + [CH3]	75.7
C-H	[CH2]NS(=O)(=O)CS(C)(=O)=O + [H]	96.2
N-H	C[N]S(=O)(=O)CS(C)(=O)=O + [H]	105.1
C-H	CNS(=O)(=O)[CH]S(C)(=O)=O + [H]	102.9
C-H	[CH2]S(=O)(=O)CS(=O)(=O)NC + [H]	104.9

### CNS(=O)(=O)C[N+](=O)[O-]

bond	radicals formed	bond dissociation enthalpy (kcal/mol)
C-N	[CH3] + [NH]S(=O)(=O)C[N+](=O)[O-]	92.6
N-S	C[NH] + O=[N+]([O-])C[S](=O)=O	78.7
C-S	CN[S](=O)=O + [CH2][N+](=O)[O-]	67.4
C-H	[CH2]NS(=O)(=O)C[N+](=O)[O-] + [H]	96.2
N-H	C[N]S(=O)(=O)C[N+](=O)[O-] + [H]	104.0
C-H	CNS(=O)(=O)[CH][N+](=O)[O-] + [H]	101.2
C-N	[CH2]S(=O)(=O)NC + O=[N+][O-]	56.8